## Conformers (computed, isolated molecules, atoms numbered as in the SMILES, hydrogens last, machine-learned potential, ±0.1 kcal/mol)

### O=C(Cc1ccc(Cl)cc1)NCCO

| conformer | shape | ΔE (kcal/mol) |
| --- | --- | --- |
| 1 | O1-C2-C3-C4 -176°; C2-C3-C4-C5 -90°; O1-C2-N11-C12 -3°; C2-N11-C12-C13 83°; N11-C12-C13-O14 -63°; hydrogen bond O14-H···O1 1.93 Å | 0.00 |
| 2 | O1-C2-C3-C4 76°; C2-C3-C4-C5 -60°; O1-C2-N11-C12 3°; C2-N11-C12-C13 -68°; N11-C12-C13-O14 84°; hydrogen bond O14-H···O1 1.87 Å | 1.00 |
| 3 | O1-C2-C3-C4 -170°; C2-C3-C4-C5 -91°; O1-C2-N11-C12 3°; C2-N11-C12-C13 123°; N11-C12-C13-O14 60° | 1.08 |
| 4 | O1-C2-C3-C4 -174°; C2-C3-C4-C5 -89°; O1-C2-N11-C12 -7°; C2-N11-C12-C13 -84°; N11-C12-C13-O14 -62° | 1.09 |
| 5 | O1-C2-C3-C4 -109°; C2-C3-C4-C5 59°; O1-C2-N11-C12 16°; C2-N11-C12-C13 72°; N11-C12-C13-O14 58° | 1.27 |

### C(#C[C@H]1NCCC[C@@H]1OCc1ccccc1)[C@H]1CCOC1

| conformer | shape | ΔE (kcal/mol) |
| --- | --- | --- |
| 1 | C7-C8-O9-C10 144°; C8-O9-C10-C11 132°; O9-C10-C11-C12 176°; C2 on C3 equatorial; O9 on C8 equatorial | 0.00 |
| 2 | C7-C8-O9-C10 140°; C8-O9-C10-C11 -64°; O9-C10-C11-C12 -52°; C2 on C3 equatorial; O9 on C8 equatorial | 0.19 |
| 3 | C7-C8-O9-C10 139°; C8-O9-C10-C11 145°; O9-C10-C11-C12 158°; C2 on C3 equatorial; O9 on C8 equatorial | 0.47 |
| 4 | C7-C8-O9-C10 142°; C8-O9-C10-C11 140°; O9-C10-C11-C12 -3°; C2 on C3 equatorial; O9 on C8 equatorial | 0.65 |
| 5 | C7-C8-O9-C10 -172°; C8-O9-C10-C11 -57°; O9-C10-C11-C12 -50°; C2 on C3 axial; O9 on C8 axial | 0.85 |